Bonds broken and formed (computed, gas phase, 298.15 K, bond dissociation enthalpies in kcal/mol, ±0.5 kcal/mol):

O=C(CCl)Cc1cccs1 + F → FCc1cccs1 + O=CCCl; broken C-C in O=C(CCl)Cc1cccs1 69.1, F-H in F 136.3; formed C-F in FCc1cccs1 95.0, C-H in O=CCCl 89.3; ΔH 205.4 - 184.3 = 21.1 kcal/mol